Conformers (computed, gas phase, atoms numbered as in the SMILES, hydrogens last, machine-learned potential, ±0.1 kcal/mol):

COCCC(=S)OCC1CCC1:

conformer: shape | relative energy (kcal/mol)
- 1: C1-O2-C3-C4 -176°; O2-C3-C4-C5 62°; C3-C4-C5-S6 63°; C4-C5-O7-C8 178°; C5-O7-C8-C9 179° | 0.00
- 2: C1-O2-C3-C4 -178°; O2-C3-C4-C5 60°; C3-C4-C5-S6 -131°; C4-C5-O7-C8 -177°; C5-O7-C8-C9 174° | 0.38
- 3: C1-O2-C3-C4 -180°; O2-C3-C4-C5 179°; C3-C4-C5-S6 101°; C4-C5-O7-C8 178°; C5-O7-C8-C9 -178° | 0.57
- 4: C1-O2-C3-C4 179°; O2-C3-C4-C5 179°; C3-C4-C5-S6 107°; C4-C5-O7-C8 180°; C5-O7-C8-C9 -179° | 0.70
- 5: C1-O2-C3-C4 -179°; O2-C3-C4-C5 -178°; C3-C4-C5-S6 -96°; C4-C5-O7-C8 -175°; C5-O7-C8-C9 85° | 0.87

CCc1ccncc1C#N:

conformer: shape; relative energy (kcal/mol)
- 1: C1-C2-C3-C4 97°; 0.00
- 2: C1-C2-C3-C4 0°; 0.60

18
CCc1ccncc1C#N conformer 1, 0.00 kcal/mol
C -1.3451 -1.2438 1.4172
C -0.3976 -1.4846 0.2411
C 0.3328 -0.2304 -0.1357
C 1.6145 0.0461 0.3268
C 2.2290 1.2445 -0.0132
N 1.6631 2.1827 -0.7783
C 0.4384 1.9281 -1.2282
C -0.2594 0.7535 -0.9372
C -1.5787 0.5677 -1.4650
N -2.6473 0.4098 -1.8838
H -0.7944 -0.9030 2.2929
H -1.8711 -2.1603 1.6766
H -2.0874 -0.4881 1.1653
H 0.3300 -2.2540 0.4993
H -0.9672 -1.8452 -0.6161
H 2.1349 -0.6708 0.9471
H 3.2272 1.4639 0.3426
H -0.0217 2.6838 -1.8515

18
CCc1ccncc1C#N conformer 2, 0.60 kcal/mol
C 1.0574 -0.6231 -2.1673
C 0.4313 0.4754 -1.3251
C -0.0285 0.0486 0.0421
C 0.0880 -1.2474 0.5266
C -0.3709 -1.5517 1.8045
N -0.9321 -0.6667 2.6305
C -1.0476 0.5792 2.1772
C -0.6180 0.9782 0.9121
C -0.7834 2.3426 0.5073
N -0.9106 3.4421 0.1653
H 0.3547 -1.4355 -2.3491
H 1.9422 -1.0396 -1.6875
H 1.3599 -0.2237 -3.1329
H -0.4259 0.9044 -1.8493
H 1.1359 1.3011 -1.2025
H 0.5307 -2.0252 -0.0770
H -0.2817 -2.5615 2.1836
H -1.5014 1.3026 2.8416

C=C[C@@H](OC/C=C/C(=O)OC)c1ccncc1:

conformer: shape | relative energy (kcal/mol)
- 1: C1-C2-C3-O4 123°; C2-C3-O4-C5 -70°; C3-O4-C5-C6 -179°; O4-C5-C6-C7 -1°; C6-C7-C8-O9 0° | 0.00
- 2: C1-C2-C3-O4 125°; C2-C3-O4-C5 -168°; C3-O4-C5-C6 -176°; O4-C5-C6-C7 3°; C6-C7-C8-O9 3° | 0.33
- 3: C1-C2-C3-O4 -131°; C2-C3-O4-C5 -165°; C3-O4-C5-C6 -175°; O4-C5-C6-C7 3°; C6-C7-C8-O9 -176° | 0.83
- 4: C1-C2-C3-O4 121°; C2-C3-O4-C5 -75°; C3-O4-C5-C6 -81°; O4-C5-C6-C7 -7°; C6-C7-C8-O9 179° | 0.83
- 5: C1-C2-C3-O4 1°; C2-C3-O4-C5 -154°; C3-O4-C5-C6 -65°; O4-C5-C6-C7 120°; C6-C7-C8-O9 174° | 1.36

NCCSC(=O)CC(F)(F)F:

- 1: H12-N1-C2-C3 -51°; N1-C2-C3-S4 -60°; C2-C3-S4-C5 95°; C3-S4-C5-O6 4°; S4-C5-C7-C8 106° | 0.00
- 2: H12-N1-C2-C3 57°; N1-C2-C3-S4 61°; C2-C3-S4-C5 80°; C3-S4-C5-O6 3°; S4-C5-C7-C8 100° | 0.45
- 3: H12-N1-C2-C3 -169°; N1-C2-C3-S4 -179°; C2-C3-S4-C5 80°; C3-S4-C5-O6 2°; S4-C5-C7-C8 105° | 0.50
- 4: H12-N1-C2-C3 60°; N1-C2-C3-S4 -62°; C2-C3-S4-C5 -81°; C3-S4-C5-O6 0°; S4-C5-C7-C8 107° | 0.64
- 5: H12-N1-C2-C3 -61°; N1-C2-C3-S4 179°; C2-C3-S4-C5 -81°; C3-S4-C5-O6 -1°; S4-C5-C7-C8 109° | 0.65

19
NCCSC(=O)CC(F)(F)F conformer 1, 0.00 kcal/mol
N -0.5372 1.2384 -1.9299
C -1.2682 2.0660 -0.9890
C -0.8277 1.9763 0.4730
S -0.9791 0.3087 1.1440
C 0.6617 -0.2845 0.8885
O 1.5718 0.3700 0.4448
C 0.8308 -1.7395 1.2913
C 0.9236 -2.6384 0.0805
F 1.0128 -3.9177 0.4587
F 1.9858 -2.3653 -0.6724
F -0.1600 -2.5263 -0.6980
H 0.4593 1.3806 -1.8274
H -0.7100 0.2586 -1.7451
H -2.3259 1.8133 -1.0649
H -1.1697 3.1095 -1.2940
H -1.4389 2.6183 1.1066
H 0.2188 2.2579 0.5870
H 1.7575 -1.8399 1.8515
H -0.0055 -2.0860 1.8949

19
NCCSC(=O)CC(F)(F)F conformer 2, 0.45 kcal/mol
N 2.5782 -0.5949 -1.3215
C 2.0959 -1.0628 -0.0346
C 1.8044 0.0170 1.0057
S 0.5253 1.1755 0.4725
C -0.8986 0.2017 0.8392
O -0.8600 -0.8887 1.3518
C -2.2061 0.8727 0.4540
C -2.7444 0.3447 -0.8549
F -3.8976 0.9510 -1.1579
F -2.9760 -0.9653 -0.8133
F -1.8968 0.5721 -1.8640
H 3.4205 -0.0451 -1.2158
H 1.8879 -0.0041 -1.7660
H 2.8427 -1.7369 0.3885
H 1.1938 -1.6511 -0.1948
H 1.4711 -0.4204 1.9458
H 2.6868 0.6296 1.1909
H -2.0862 1.9488 0.3484
H -2.9408 0.6562 1.2260

19
NCCSC(=O)CC(F)(F)F conformer 3, 0.50 kcal/mol
N -2.6566 -1.3771 1.8270
C -1.5006 -1.3212 0.9375
C -0.3025 -0.8312 1.7334
S 1.1825 -0.6960 0.7234
C 0.8567 0.8521 -0.0500
O -0.1129 1.5333 0.1744
C 1.9335 1.2701 -1.0370
C 1.4789 1.1010 -2.4672
F 0.4148 1.8476 -2.7521
F 1.1629 -0.1701 -2.7360
F 2.4579 1.4552 -3.3078
H -3.4223 -1.8608 1.3790
H -2.9841 -0.4413 2.0297
H -1.6386 -0.6725 0.0680
H -1.2986 -2.3274 0.5718
H -0.0680 -1.5220 2.5404
H -0.4955 0.1541 2.1559
H 2.1527 2.3240 -0.8809
H 2.8398 0.6821 -0.9092

19
NCCSC(=O)CC(F)(F)F conformer 4, 0.64 kcal/mol
N -0.6046 1.0265 3.1412
C 0.5891 0.5822 2.4425
C 0.8781 1.2693 1.1099
S -0.4266 1.0035 -0.1107
C 0.0453 -0.5996 -0.6759
O 1.0028 -1.2071 -0.2676
C -0.8828 -1.1588 -1.7412
C -0.2467 -1.1378 -3.1109
F 0.8578 -1.8770 -3.1683
F 0.0789 0.1050 -3.4813
F -1.1012 -1.6156 -4.0230
H -1.4259 0.8668 2.5727
H -0.5631 2.0192 3.3315
H 0.5152 -0.4913 2.2763
H 1.4486 0.7429 3.0950
H 0.9410 2.3506 1.2333
H 1.8065 0.9069 0.6703
H -1.8088 -0.5909 -1.8001
H -1.1036 -2.1948 -1.4936

Clc1cnoc1SCCc1ccc(Br)s1:

- 1: O5-C6-S7-C8 54°; C6-S7-C8-C9 84°; S7-C8-C9-C10 -61°; C8-C9-C10-C11 111° | 0.00
- 2: O5-C6-S7-C8 -46°; C6-S7-C8-C9 -56°; S7-C8-C9-C10 -54°; C8-C9-C10-C11 111° | 1.71
- 3: O5-C6-S7-C8 -40°; C6-S7-C8-C9 -59°; S7-C8-C9-C10 -57°; C8-C9-C10-C11 -76° | 2.15
- 4: O5-C6-S7-C8 19°; C6-S7-C8-C9 70°; S7-C8-C9-C10 180°; C8-C9-C10-C11 99° | 2.20
- 5: O5-C6-S7-C8 -18°; C6-S7-C8-C9 -71°; S7-C8-C9-C10 179°; C8-C9-C10-C11 102° | 2.41

NCCC(=O)O/N=C/B(O)O:

- 1: H12-N1-C2-C3 -62°; N1-C2-C3-C4 64°; C2-C3-C4-O5 8°; C3-C4-O6-N7 -178°; C4-O6-N7-C8 -179° | 0.00
- 2: H12-N1-C2-C3 74°; N1-C2-C3-C4 -67°; C2-C3-C4-O5 -1°; C3-C4-O6-N7 0°; C4-O6-N7-C8 178° | 0.47
- 3: H12-N1-C2-C3 -59°; N1-C2-C3-C4 -178°; C2-C3-C4-O5 87°; C3-C4-O6-N7 174°; C4-O6-N7-C8 179° | 1.65
- 4: H12-N1-C2-C3 -59°; N1-C2-C3-C4 -175°; C2-C3-C4-O5 98°; C3-C4-O6-N7 -3°; C4-O6-N7-C8 179° | 3.20
- 5: H12-N1-C2-C3 173°; N1-C2-C3-C4 179°; C2-C3-C4-O5 -81°; C3-C4-O6-N7 -174°; C4-O6-N7-C8 -177° | 4.72